## Computed enthalpies of homolysis (isolated molecules, 298.15 K, ±1.7 kJ/mol)

### NCC=S

{"bond": "C-N", "radicals_formed": "[NH2] + [CH2]C=S", "enthalpy_of_homolysis_kj_per_mol": 282}
{"bond": "C-C", "radicals_formed": "[CH2]N + [CH]=S", "enthalpy_of_homolysis_kj_per_mol": 331}
{"bond": "N-H", "radicals_formed": "[NH]CC=S + [H]", "enthalpy_of_homolysis_kj_per_mol": 422}
{"bond": "C-H", "radicals_formed": "N[CH]C=S + [H]", "enthalpy_of_homolysis_kj_per_mol": 266}
{"bond": "C-H", "radicals_formed": "NC[C]=S + [H]", "enthalpy_of_homolysis_kj_per_mol": 384}

### N=C=NCCO

{"bond": "C-N", "radicals_formed": "[N]=C=N + [CH2]CO", "enthalpy_of_homolysis_kj_per_mol": 315}
{"bond": "C-C", "radicals_formed": "[CH2]N=C=N + [CH2]O", "enthalpy_of_homolysis_kj_per_mol": 336}
{"bond": "C-O", "radicals_formed": "[CH2]CN=C=N + [OH]", "enthalpy_of_homolysis_kj_per_mol": 399}
{"bond": "N-H", "radicals_formed": "[N]=C=NCCO + [H]", "enthalpy_of_homolysis_kj_per_mol": 369}
{"bond": "C-H", "radicals_formed": "N=C=N[CH]CO + [H]", "enthalpy_of_homolysis_kj_per_mol": 386}
{"bond": "C-H", "radicals_formed": "N=C=NC[CH]O + [H]", "enthalpy_of_homolysis_kj_per_mol": 400}
{"bond": "O-H", "radicals_formed": "N=C=NCC[O] + [H]", "enthalpy_of_homolysis_kj_per_mol": 441}